## Bond lengths and angles, computed (gas phase, atoms numbered as in the SMILES, hydrogens last)

### CO[C@@H]1C[C@H]1[C@H](Oc1ccccc1)S(C)(=O)=O

bond     length (Å)
C1-O2    1.415
O2-C3    1.387
C3-C4    1.486
C4-C5    1.514
C5-C6    1.502
C6-O7    1.405
O7-C8    1.382
C8:C9    1.390
C9:C10   1.388
C10:C11  1.392
C11:C12  1.389
C12:C13  1.393
C6-S14   1.815
S14-C15  1.764
S14=O16  1.435
S14=O17  1.435
C5-C3    1.504
C13:C8   1.389

angle      value (degrees)
C1-O2-C3   111.3
O2-C3-C4   116.7
O2-C3-C5   118.2
C4-C3-C5   60.9
C3-C4-C5   60.2
C4-C5-C6   120.9
C4-C5-C3   59.0
C6-C5-C3   119.8
C5-C6-O7   110.1
C5-C6-S14  111.2
O7-C6-S14  109.6
C6-O7-C8   118.5
O7-C8-C9   115.5
O7-C8-C13  123.4

### CC#CC[C@@H](C=O)C(C)=O

bond    length (Å)
C1-C2   1.460
C2#C3   1.206
C3-C4   1.462
C4-C5   1.526
C5-C6   1.520
C6=O7   1.205
C5-C8   1.531
C8-C9   1.501
C8=O10  1.210

angle      value (degrees)
C1-C2-C3   179.1
C2-C3-C4   177.3
C3-C4-C5   111.1
C4-C5-C6   110.8
C4-C5-C8   111.5
C6-C5-C8   107.6
C5-C6-O7   123.8
C5-C8-C9   116.1
C5-C8-O10  120.7
C9-C8-O10  123.2

### CC#CC/C=C\Oc1ccccc1

bond     length (Å)
C1-C2    1.460
C2#C3    1.206
C3-C4    1.465
C4-C5    1.502
C5=C6    1.329
C6-O7    1.372
O7-C8    1.373
C8:C9    1.391
C9:C10   1.387
C10:C11  1.393
C11:C12  1.388
C12:C13  1.393
C13:C8   1.390

angle        value (degrees)
C1-C2-C3     179.6
C2-C3-C4     178.9
C3-C4-C5     112.0
C4-C5-C6     124.2
C5-C6-O7     121.5
C6-O7-C8     117.0
O7-C8-C9     116.4
O7-C8-C13    122.8
C9-C8-C13    120.8
C8-C9-C10    119.5
C9-C10-C11   120.5
C10-C11-C12  119.5
C11-C12-C13  120.7
C12-C13-C8   119.1

### CC(=O)N[C@@H](Cl)CCCCO

bond     length (Å)
C1-C2    1.504
C2=O3    1.223
C2-N4    1.360
N4-C5    1.431
C5-Cl6   1.799
C5-C7    1.522
C7-C8    1.527
C8-C9    1.527
C9-C10   1.521
C10-O11  1.418

angle       value (degrees)
C1-C2-O3    122.2
C1-C2-N4    115.5
O3-C2-N4    122.3
C2-N4-C5    122.2
N4-C5-Cl6   109.1
N4-C5-C7    113.2
Cl6-C5-C7   109.2
C5-C7-C8    112.1
C7-C8-C9    114.3
C8-C9-C10   112.2
C9-C10-O11  112.2

### Clc1ccc(BCBr)cc1

bond    length (Å)
Cl1-C2  1.729
C2:C3   1.388
C3:C4   1.389
C4:C5   1.403
C5-B6   1.545
B6-C7   1.564
C7-Br8  1.975
C5:C9   1.404
C9:C10  1.386
C10:C2  1.391

angle       value (degrees)
Cl1-C2-C3   119.4
Cl1-C2-C10  119.2
C3-C2-C10   121.5
C2-C3-C4    118.7
C3-C4-C5    121.8
C4-C5-B6    119.5
C4-C5-C9    117.5
B6-C5-C9    123.0
C5-B6-C7    122.9
B6-C7-Br8   93.8
C5-C9-C10   121.7
C9-C10-C2   118.8